Conformers of C1CNC[C@@H]2SCC[C@H]2C1, calculated (gas phase, atoms numbered as in the SMILES, hydrogens last, machine-learned potential, ±0.004 eV)

conformer	shape	relative energy (eV)
1	differs in other angles	0.000
2	differs in other angles	0.102